**Computed tautomeric equilibria (isolated molecules, 298.15 K, ±0.5 kcal/mol)**

tautomer A: tautomer B, ΔH (A to B) (kcal/mol), ΔG (A to B) (kcal/mol)
- O=CC1COC([N+](=O)[O-])C1: O=CC1COC(=[N+]([O-])O)C1, 15.6, 15.2
- O=CC1COC([N+](=O)[O-])C1: O=CC1C=C([NH+]([O-])O)OC1, 37.3, 36.5
- O=CC1COC([N+](=O)[O-])C1: O=[N+]([O-])C1CC(=CO)CO1, 7.7, 7.7
- O=CC1COC([N+](=O)[O-])C1: [O-][N+](O)=C1CC(=CO)CO1, 23.2, 22.9
- C=CCC(=O)NCNC(C)=O: C=CC=C(O)NCN=C(C)O, 34.2, 35.8
- C=CCC(=O)NCNC(C)=O: C=CCC(O)=NCN=C(C)O, 26.5, 27.8
- C=CCC(=O)NCNC(C)=O: C=CCC(O)=NCNC(=C)O, 39.4, 40.8
- C=CCC(=O)NCNC(C)=O: C=CCC(=O)NCN=C(C)O, 11.4, 12.8